## Bonds broken and formed (computed, gas phase, 298.15 K, bond dissociation enthalpies in kJ/mol, ±2 kJ/mol)

CC(=O)OC1CCC(=O)CC1 + S → CC(=O)OC1CCC(=O)C(S)C1 + [H][H]
Broken: C-H in CC(=O)OC1CCC(=O)CC1 384, S-H in S 380
Formed: C-S in CC(=O)OC1CCC(=O)C(S)C1 276, H-H in [H][H] 435
ΔH = 764 - 711 = 53 kJ/mol